## Conformers (computed, gas phase, atoms numbered as in the SMILES, hydrogens last, ±0.1 kcal/mol)

### O=C(O)[C@@H]1C(=O)NC(=O)[C@H]1OC(F)(F)F

conformer: shape, ΔE (kcal/mol)
- 1: O1-C2-O3-H16 -2°; O1-C2-C4-C5 85°; C8-C10-O11-C12 -154°; C10-O11-C12-F13 62°, 0.00
- 2: O1-C2-O3-H16 -169°; O1-C2-C4-C5 136°; C8-C10-O11-C12 -158°; C10-O11-C12-F13 177°; hydrogen bond O3-H···O6 1.92 Å, 0.77
- 3: O1-C2-O3-H16 -169°; O1-C2-C4-C5 139°; C8-C10-O11-C12 -109°; C10-O11-C12-F13 -65°; hydrogen bond O3-H···O6 1.90 Å, 1.13
- 4: O1-C2-O3-H16 1°; O1-C2-C4-C5 -107°; C8-C10-O11-C12 -148°; C10-O11-C12-F13 -175°, 1.35
- 5: O1-C2-O3-H16 -169°; O1-C2-C4-C5 138°; C8-C10-O11-C12 72°; C10-O11-C12-F13 -156°; hydrogen bond O3-H···O6 1.90 Å, 2.38

### O=C1NC(=O)[C@H](Br)[C@@H]1C(F)(F)F

- 1: C6-C8-C9-F10 -75°, 0.00
- 2: C6-C8-C9-F10 -49°, 0.99